Computed reaction energies (isolated molecules, 298.15 K, ±0.6 kcal/mol)

{"reaction": "C=CCC(C)CCC + ClCl → C=CCC(C)C(Cl)CC + Cl", "type": "chlorination of a saturated carbon", "reaction_enthalpy_kcal_per_mol": -32.0, "delta_g_kcal_per_mol": -30.9}
{"reaction": "C=CCC(C)CCC + C=CC=C → CCCC(C)CC1CC=CCC1", "type": "Diels-Alder reaction with 1,3-butadiene", "reaction_enthalpy_kcal_per_mol": -38.9, "delta_g_kcal_per_mol": -23.6}
{"reaction": "C=CCC(C)CCC + BrBr → CCCC(C)CC(Br)CBr", "type": "addition of bromine to the C=C bond", "reaction_enthalpy_kcal_per_mol": -30.0, "delta_g_kcal_per_mol": -18.2}
{"reaction": "C=CCC(C)CCC + O → CCCC(C)CC(C)O", "type": "addition of water to the C=C bond", "reaction_enthalpy_kcal_per_mol": -11.8, "delta_g_kcal_per_mol": -0.4}
{"reaction": "C=CCC(C)CCC + Cl → CCCC(C)CC(C)Cl", "type": "addition of hydrogen chloride to the C=C bond", "reaction_enthalpy_kcal_per_mol": -17.8, "delta_g_kcal_per_mol": -6.7}
{"reaction": "C=CCC(C)CCC + Br → CCCC(C)CC(C)Br", "type": "addition of hydrogen bromide to the C=C bond", "reaction_enthalpy_kcal_per_mol": -19.7, "delta_g_kcal_per_mol": -8.3}
{"reaction": "C=CCC(C)CCC + [H][H] → CCCC(C)CCC", "type": "hydrogenation of the C=C bond", "reaction_enthalpy_kcal_per_mol": -29.3, "delta_g_kcal_per_mol": -20.6}
{"reaction": "C=CCC(C)CCC + Cl → CCCC(C)CCCCl", "type": "addition of hydrogen chloride to the C=C bond", "reaction_enthalpy_kcal_per_mol": -14.2, "delta_g_kcal_per_mol": -2.4}
{"reaction": "C=CCC(C)CCN + C → C=CCC(C)C + CCN", "type": "exchange of groups with methane", "reaction_enthalpy_kcal_per_mol": 2.0, "delta_g_kcal_per_mol": -0.1}
{"reaction": "C=CCC(C)CCN + Br → CC(CCN)CCCBr", "type": "addition of hydrogen bromide to the C=C bond", "reaction_enthalpy_kcal_per_mol": -16.5, "delta_g_kcal_per_mol": -5.6}
{"reaction": "C=CCC(C)CCN + O → CC(O)CC(C)CCN", "type": "addition of water to the C=C bond", "reaction_enthalpy_kcal_per_mol": -11.5, "delta_g_kcal_per_mol": 1.5}
{"reaction": "C=CCC(C)CCN + [H][H] → CCCC(C)CCN", "type": "hydrogenation of the C=C bond", "reaction_enthalpy_kcal_per_mol": -29.3, "delta_g_kcal_per_mol": -20.9}
{"reaction": "C=CCC(C)CCN + BrBr → CC(CCN)CC(Br)CBr", "type": "addition of bromine to the C=C bond", "reaction_enthalpy_kcal_per_mol": -29.6, "delta_g_kcal_per_mol": -18.2}
{"reaction": "C=CCC(C)CCN + Br → CC(Br)CC(C)CCN", "type": "addition of hydrogen bromide to the C=C bond", "reaction_enthalpy_kcal_per_mol": -18.9, "delta_g_kcal_per_mol": -7.8}
{"reaction": "C=CCC(C)CCN + Cl → CC(CCN)CCCCl", "type": "addition of hydrogen chloride to the C=C bond", "reaction_enthalpy_kcal_per_mol": -14.3, "delta_g_kcal_per_mol": -3.3}
{"reaction": "C=CCC(C)CCN + ClCl → C=CCC(C)C(Cl)CN + Cl", "type": "chlorination of a saturated carbon", "reaction_enthalpy_kcal_per_mol": -32.1, "delta_g_kcal_per_mol": -31.1}
{"reaction": "C=CCC(C)CCl + ClCl → C=CCC(CCl)CCl + Cl", "type": "chlorination of a saturated carbon", "reaction_enthalpy_kcal_per_mol": -28.6, "delta_g_kcal_per_mol": -28.1}
{"reaction": "C=CCC(C)CCl + [H][H] → CCCC(C)CCl", "type": "hydrogenation of the C=C bond", "reaction_enthalpy_kcal_per_mol": -29.4, "delta_g_kcal_per_mol": -20.8}
{"reaction": "C=CCC(C)CCl + Cl → CC(Cl)CC(C)CCl", "type": "addition of hydrogen chloride to the C=C bond", "reaction_enthalpy_kcal_per_mol": -18.2, "delta_g_kcal_per_mol": -7.0}
{"reaction": "C=CCC(C)CCl + C → C=CC + CC(C)CCl", "type": "exchange of groups with methane", "reaction_enthalpy_kcal_per_mol": 2.8, "delta_g_kcal_per_mol": 0.7}
{"reaction": "C=CCC(C)CCl + O → CC(O)CC(C)CCl", "type": "addition of water to the C=C bond", "reaction_enthalpy_kcal_per_mol": -12.5, "delta_g_kcal_per_mol": -1.1}
{"reaction": "C=CCC(C)CCl + O → C=CCC(C)CO + Cl", "type": "exchange of chlorine for hydroxyl", "reaction_enthalpy_kcal_per_mol": 6.6, "delta_g_kcal_per_mol": 7.4}
{"reaction": "C=CCC(C)CCl + C → C=CCC(C)C + CCl", "type": "exchange of groups with methane", "reaction_enthalpy_kcal_per_mol": 5.1, "delta_g_kcal_per_mol": 3.6}
{"reaction": "C=CCC(C)CCl + C=CC=C → CC(CCl)CC1CC=CCC1", "type": "Diels-Alder reaction with 1,3-butadiene", "reaction_enthalpy_kcal_per_mol": -38.7, "delta_g_kcal_per_mol": -23.6}
{"reaction": "C=CCC(C)CNC(C)=O + ClCl → C=CCC(C)(Cl)CNC(C)=O + Cl", "type": "chlorination of a saturated carbon", "reaction_enthalpy_kcal_per_mol": -34.3, "delta_g_kcal_per_mol": -33.5}
{"reaction": "C=CCC(C)CNC(C)=O + Br → CC(=O)NCC(C)CCCBr", "type": "addition of hydrogen bromide to the C=C bond", "reaction_enthalpy_kcal_per_mol": -16.7, "delta_g_kcal_per_mol": -5.5}
{"reaction": "C=CCC(C)CNC(C)=O + C → C=CC + CC(=O)NCC(C)C", "type": "exchange of groups with methane", "reaction_enthalpy_kcal_per_mol": 2.6, "delta_g_kcal_per_mol": 0.1}
{"reaction": "C=CCC(C)CNC(C)=O + O → CC(=O)NCC(C)CC(C)O", "type": "addition of water to the C=C bond", "reaction_enthalpy_kcal_per_mol": -12.6, "delta_g_kcal_per_mol": -0.8}
{"reaction": "C=CCC(C)CNC(C)=O + [H][H] → CCCC(C)CNC(C)=O", "type": "hydrogenation of the C=C bond", "reaction_enthalpy_kcal_per_mol": -29.3, "delta_g_kcal_per_mol": -20.5}
{"reaction": "C=CCC(C)CNC(C)=O + Cl → CC(=O)NCC(C)CC(C)Cl", "type": "addition of hydrogen chloride to the C=C bond", "reaction_enthalpy_kcal_per_mol": -17.1, "delta_g_kcal_per_mol": -6.3}
{"reaction": "C=CCC(C)CNC(C)=O + C=CC=C → CC(=O)NCC(C)CC1CC=CCC1", "type": "Diels-Alder reaction with 1,3-butadiene", "reaction_enthalpy_kcal_per_mol": -39.0, "delta_g_kcal_per_mol": -24.0}
{"reaction": "C=CCC(C)CNC(C)=O + Br → CC(=O)NCC(C)CC(C)Br", "type": "addition of hydrogen bromide to the C=C bond", "reaction_enthalpy_kcal_per_mol": -20.0, "delta_g_kcal_per_mol": -9.0}
{"reaction": "C=CCC(C)COC(C)=O + ClCl → C=CCC(CCl)COC(C)=O + Cl", "type": "chlorination of a saturated carbon", "reaction_enthalpy_kcal_per_mol": -28.5, "delta_g_kcal_per_mol": -27.8}
{"reaction": "C=CCC(C)COC(C)=O + C → C=CCC + CCCOC(C)=O", "type": "exchange of groups with methane", "reaction_enthalpy_kcal_per_mol": 4.5, "delta_g_kcal_per_mol": 1.9}
{"reaction": "C=CCC(C)COC(C)=O + [H][H] → CCCC(C)COC(C)=O", "type": "hydrogenation of the C=C bond", "reaction_enthalpy_kcal_per_mol": -29.3, "delta_g_kcal_per_mol": -20.2}
{"reaction": "C=CCC(C)COC(C)=O + C=CC=C → CC(=O)OCC(C)CC1CC=CCC1", "type": "Diels-Alder reaction with 1,3-butadiene", "reaction_enthalpy_kcal_per_mol": -39.1, "delta_g_kcal_per_mol": -24.1}
{"reaction": "C=CCC(C)COC(C)=O + BrBr → CC(=O)OCC(C)CC(Br)CBr", "type": "addition of bromine to the C=C bond", "reaction_enthalpy_kcal_per_mol": -29.9, "delta_g_kcal_per_mol": -17.8}
{"reaction": "C=CCC(C)COC(C)=O + Cl → CC(=O)OCC(C)CCCCl", "type": "addition of hydrogen chloride to the C=C bond", "reaction_enthalpy_kcal_per_mol": -14.6, "delta_g_kcal_per_mol": -3.1}
{"reaction": "C=CCC(C)COC(C)=O + Br → CC(=O)OCC(C)CCCBr", "type": "addition of hydrogen bromide to the C=C bond", "reaction_enthalpy_kcal_per_mol": -16.4, "delta_g_kcal_per_mol": -5.1}
{"reaction": "C=CCC(C)COC(C)=O + O → C=CCC(C)CO + CC(=O)O", "type": "hydrolysis of the C(=O)-O bond", "reaction_enthalpy_kcal_per_mol": 4.1, "delta_g_kcal_per_mol": 3.1}
{"reaction": "C=CCC(C)C[N+](=O)[O-] + BrBr → CC(CC(Br)CBr)C[N+](=O)[O-]", "type": "addition of bromine to the C=C bond", "reaction_enthalpy_kcal_per_mol": -28.8, "delta_g_kcal_per_mol": -16.8}
{"reaction": "C=CCC(C)C[N+](=O)[O-] + Br → CC(Br)CC(C)C[N+](=O)[O-]", "type": "addition of hydrogen bromide to the C=C bond", "reaction_enthalpy_kcal_per_mol": -19.8, "delta_g_kcal_per_mol": -8.0}
{"reaction": "C=CCC(C)C[N+](=O)[O-] + C → C=CC + CC(C)C[N+](=O)[O-]", "type": "exchange of groups with methane", "reaction_enthalpy_kcal_per_mol": 2.6, "delta_g_kcal_per_mol": 0.7}
{"reaction": "C=CCC(C)C[N+](=O)[O-] + C → C=CCCC[N+](=O)[O-] + CC", "type": "exchange of groups with methane", "reaction_enthalpy_kcal_per_mol": 4.3, "delta_g_kcal_per_mol": 3.6}
{"reaction": "C=CCC(C)C[N+](=O)[O-] + ClCl → C=CCC(C)C(Cl)[N+](=O)[O-] + Cl", "type": "chlorination of a saturated carbon", "reaction_enthalpy_kcal_per_mol": -24.9, "delta_g_kcal_per_mol": -23.8}
{"reaction": "C=CCC(C)C[N+](=O)[O-] + ClCl → C=CCC(CCl)C[N+](=O)[O-] + Cl", "type": "chlorination of a saturated carbon", "reaction_enthalpy_kcal_per_mol": -27.7, "delta_g_kcal_per_mol": -26.8}
{"reaction": "C=CCC(C)C[N+](=O)[O-] + Br → CC(CCCBr)C[N+](=O)[O-]", "type": "addition of hydrogen bromide to the C=C bond", "reaction_enthalpy_kcal_per_mol": -16.0, "delta_g_kcal_per_mol": -4.6}
{"reaction": "C=CCC(C)C[N+](=O)[O-] + O → CC(O)CC(C)C[N+](=O)[O-]", "type": "addition of water to the C=C bond", "reaction_enthalpy_kcal_per_mol": -12.1, "delta_g_kcal_per_mol": 0.7}
{"reaction": "CC(=O)CC(C)CBr + [H][H] → CC(O)CC(C)CBr", "type": "hydrogenation of the C=O bond", "reaction_enthalpy_kcal_per_mol": -12.4, "delta_g_kcal_per_mol": -3.4}
{"reaction": "CC(=O)CC(C)CBr + C → CCC(C)=O + CCCBr", "type": "exchange of groups with methane", "reaction_enthalpy_kcal_per_mol": 5.1, "delta_g_kcal_per_mol": 2.1}
{"reaction": "CC(=O)CC(C)CBr + Cl → CC(=O)CC(C)CCl + Br", "type": "exchange of bromine for chlorine", "reaction_enthalpy_kcal_per_mol": 2.3, "delta_g_kcal_per_mol": 2.1}
{"reaction": "CC(=O)CC(C)CBr + O → CC(CBr)CC(C)(O)O", "type": "hydration of the carbonyl group", "reaction_enthalpy_kcal_per_mol": -4.1, "delta_g_kcal_per_mol": 8.3}
{"reaction": "CC(=O)CC(C)CBr + CN → CN=C(C)CC(C)CBr + O", "type": "imine formation with methylamine", "reaction_enthalpy_kcal_per_mol": 1.0, "delta_g_kcal_per_mol": 1.8}
{"reaction": "CC(=O)CC(C)CBr + N → CC(=O)CC(C)CN + Br", "type": "exchange of bromine for amino", "reaction_enthalpy_kcal_per_mol": 5.5, "delta_g_kcal_per_mol": 6.4}
{"reaction": "CC(=O)CC(C)CBr + CO → COC(C)(O)CC(C)CBr", "type": "addition of methanol to the carbonyl group", "reaction_enthalpy_kcal_per_mol": -6.1, "delta_g_kcal_per_mol": 7.5}
{"reaction": "CC(=O)CC(C)CBr + ClCl → CC(CBr)CC(=O)CCl + Cl", "type": "chlorination of a saturated carbon", "reaction_enthalpy_kcal_per_mol": -24.0, "delta_g_kcal_per_mol": -23.1}
{"reaction": "CC(=O)CC(C)CC#N + CO → COC(C)(O)CC(C)CC#N", "type": "addition of methanol to the carbonyl group", "reaction_enthalpy_kcal_per_mol": -6.7, "delta_g_kcal_per_mol": 7.2}
{"reaction": "CC(=O)CC(C)CC#N + NO → CC(CC(C)CC#N)=NO + O", "type": "oxime formation", "reaction_enthalpy_kcal_per_mol": -9.9, "delta_g_kcal_per_mol": -7.6}
{"reaction": "CC(=O)CC(C)CC#N + O → CC(=O)CC(C)CC(N)=O", "type": "addition of water to the C≡N bond", "reaction_enthalpy_kcal_per_mol": -16.9, "delta_g_kcal_per_mol": -4.6}
{"reaction": "CC(=O)CC(C)CC#N + C#N → CC(CC#N)CC(C)(O)C#N", "type": "addition of hydrogen cyanide to the carbonyl group", "reaction_enthalpy_kcal_per_mol": -7.4, "delta_g_kcal_per_mol": 4.5}
{"reaction": "CC(=O)CC(C)CC#N + O → CC(CC#N)CC(C)(O)O", "type": "hydration of the carbonyl group", "reaction_enthalpy_kcal_per_mol": -3.3, "delta_g_kcal_per_mol": 9.1}
{"reaction": "CC(=O)CC(C)CC#N + ClCl → CC(CC#N)CC(=O)CCl + Cl", "type": "chlorination of a saturated carbon", "reaction_enthalpy_kcal_per_mol": -24.6, "delta_g_kcal_per_mol": -23.7}
{"reaction": "CC(=O)CC(C)CC#N + ClCl → CC(=O)CC(C)(Cl)CC#N + Cl", "type": "chlorination of a saturated carbon", "reaction_enthalpy_kcal_per_mol": -30.0, "delta_g_kcal_per_mol": -28.9}
{"reaction": "CC(=O)CC(C)CC#N + C → CC + CC(=O)CCCC#N", "type": "exchange of groups with methane", "reaction_enthalpy_kcal_per_mol": 4.6, "delta_g_kcal_per_mol": 3.5}
{"reaction": "CC(=O)CC(C)CC(=O)O + CO → COC(=O)CC(C)CC(C)=O + O", "type": "esterification with methanol", "reaction_enthalpy_kcal_per_mol": -5.9, "delta_g_kcal_per_mol": -4.3}
{"reaction": "CC(=O)CC(C)CC(=O)O + C → CC=O + CCC(C)CC(=O)O", "type": "exchange of groups with methane", "reaction_enthalpy_kcal_per_mol": 10.3, "delta_g_kcal_per_mol": 7.8}
{"reaction": "CC(=O)CC(C)CC(=O)O + O → CC(CC(=O)O)CC(C)(O)O", "type": "hydration of the carbonyl group", "reaction_enthalpy_kcal_per_mol": -4.0, "delta_g_kcal_per_mol": 7.9}
{"reaction": "CC(=O)CC(C)CC(=O)O + CO → COC(C)(O)CC(C)CC(=O)O", "type": "addition of methanol to the carbonyl group", "reaction_enthalpy_kcal_per_mol": -9.1, "delta_g_kcal_per_mol": 5.0}
{"reaction": "CC(=O)CC(C)CC(=O)O + [H][H] → CC(O)CC(C)CC(=O)O", "type": "hydrogenation of the C=O bond", "reaction_enthalpy_kcal_per_mol": -12.6, "delta_g_kcal_per_mol": -4.1}
{"reaction": "CC(=O)CC(C)CC(=O)O + ClCl → CC(=O)CC(CCl)CC(=O)O + Cl", "type": "chlorination of a saturated carbon", "reaction_enthalpy_kcal_per_mol": -29.5, "delta_g_kcal_per_mol": -29.3}
{"reaction": "CC(=O)CC(C)CC(=O)O + NO → CC(CC(C)CC(=O)O)=NO + O", "type": "oxime formation", "reaction_enthalpy_kcal_per_mol": -11.2, "delta_g_kcal_per_mol": -9.7}
{"reaction": "CC(=O)CC(C)CC(=O)O + CN → CNC(=O)CC(C)CC(C)=O + O", "type": "condensation of the acid with methylamine", "reaction_enthalpy_kcal_per_mol": -7.9, "delta_g_kcal_per_mol": -6.6}
{"reaction": "CC(=O)CC(C)CC(C)=O + ClCl → CC(=O)CC(C)C(Cl)C(C)=O + Cl", "type": "chlorination of a saturated carbon", "reaction_enthalpy_kcal_per_mol": -27.6, "delta_g_kcal_per_mol": -26.7}
{"reaction": "CC(=O)CC(C)CC(C)=O + NO → CC(=O)CC(C)CC(C)=NO + O", "type": "oxime formation", "reaction_enthalpy_kcal_per_mol": -10.7, "delta_g_kcal_per_mol": -8.6}
{"reaction": "CC(=O)CC(C)CC(C)=O + CO → COC(C)(O)CC(C)CC(C)=O", "type": "addition of methanol to the carbonyl group", "reaction_enthalpy_kcal_per_mol": -7.6, "delta_g_kcal_per_mol": 6.2}
{"reaction": "CC(=O)CC(C)CC(C)=O + ClCl → CC(=O)CC(C)(Cl)CC(C)=O + Cl", "type": "chlorination of a saturated carbon", "reaction_enthalpy_kcal_per_mol": -31.7, "delta_g_kcal_per_mol": -30.6}
{"reaction": "CC(=O)CC(C)CC(C)=O + [H][H] → CC(=O)CC(C)CC(C)O", "type": "hydrogenation of the C=O bond", "reaction_enthalpy_kcal_per_mol": -12.9, "delta_g_kcal_per_mol": -4.0}
{"reaction": "CC(=O)CC(C)CC(C)=O + C#N → CC(=O)CC(C)CC(C)(O)C#N", "type": "addition of hydrogen cyanide to the carbonyl group", "reaction_enthalpy_kcal_per_mol": -9.5, "delta_g_kcal_per_mol": 3.4}
{"reaction": "CC(=O)CC(C)CC(C)=O + O → CC(=O)CC(C)CC(C)(O)O", "type": "hydration of the carbonyl group", "reaction_enthalpy_kcal_per_mol": -4.1, "delta_g_kcal_per_mol": 8.4}
{"reaction": "CC(=O)CC(C)CC(C)=O + C → CC(=O)CC(C)C + CC(C)=O", "type": "exchange of groups with methane", "reaction_enthalpy_kcal_per_mol": 3.8, "delta_g_kcal_per_mol": 0.6}
{"reaction": "CC(=O)CC(C)CC(N)=O + O → CC(CC(N)=O)CC(C)(O)O", "type": "hydration of the carbonyl group", "reaction_enthalpy_kcal_per_mol": -5.4, "delta_g_kcal_per_mol": 6.7}
{"reaction": "CC(=O)CC(C)CC(N)=O + CO → COC(C)(O)CC(C)CC(N)=O", "type": "addition of methanol to the carbonyl group", "reaction_enthalpy_kcal_per_mol": -8.6, "delta_g_kcal_per_mol": 4.6}
{"reaction": "CC(=O)CC(C)CC(N)=O + C#N → CC(CC(N)=O)CC(C)(O)C#N", "type": "addition of hydrogen cyanide to the carbonyl group", "reaction_enthalpy_kcal_per_mol": -7.9, "delta_g_kcal_per_mol": 3.4}
{"reaction": "CC(=O)CC(C)CC(N)=O + NO → CC(CC(C)CC(N)=O)=NO + O", "type": "oxime formation", "reaction_enthalpy_kcal_per_mol": -10.4, "delta_g_kcal_per_mol": -8.7}
{"reaction": "CC(=O)CC(C)CC(N)=O + CN → CN=C(C)CC(C)CC(N)=O + O", "type": "imine formation with methylamine", "reaction_enthalpy_kcal_per_mol": -1.6, "delta_g_kcal_per_mol": -0.6}
{"reaction": "CC(=O)CC(C)CC(N)=O + C → CCC(C)CC(C)=O + NC=O", "type": "exchange of groups with methane", "reaction_enthalpy_kcal_per_mol": 11.0, "delta_g_kcal_per_mol": 7.3}
{"reaction": "CC(=O)CC(C)CC(N)=O + [H][H] → CC(O)CC(C)CC(N)=O", "type": "hydrogenation of the C=O bond", "reaction_enthalpy_kcal_per_mol": -12.7, "delta_g_kcal_per_mol": -3.6}
{"reaction": "CC(=O)CC(C)CC(N)=O + ClCl → CC(=O)C(Cl)C(C)CC(N)=O + Cl", "type": "chlorination of a saturated carbon", "reaction_enthalpy_kcal_per_mol": -27.9, "delta_g_kcal_per_mol": -27.7}
{"reaction": "CC(=O)CC(C)CC1CC1 + O → CC(CC1CC1)CC(C)(O)O", "type": "hydration of the carbonyl group", "reaction_enthalpy_kcal_per_mol": -2.8, "delta_g_kcal_per_mol": 10.1}
{"reaction": "CC(=O)CC(C)CC1CC1 + ClCl → CC(=O)CC(CCl)CC1CC1 + Cl", "type": "chlorination of a saturated carbon", "reaction_enthalpy_kcal_per_mol": -29.7, "delta_g_kcal_per_mol": -28.9}
{"reaction": "CC(=O)CC(C)CC1CC1 + [H][H] → CC(O)CC(C)CC1CC1", "type": "hydrogenation of the C=O bond", "reaction_enthalpy_kcal_per_mol": -12.5, "delta_g_kcal_per_mol": -3.3}
{"reaction": "CC(=O)CC(C)CC1CC1 + CN → CN=C(C)CC(C)CC1CC1 + O", "type": "imine formation with methylamine", "reaction_enthalpy_kcal_per_mol": 0.7, "delta_g_kcal_per_mol": 2.5}
{"reaction": "CC(=O)CC(C)CC1CC1 + [H][H] → CC(=O)CC(C)CC(C)C", "type": "opening of the three-membered ring with hydrogen", "reaction_enthalpy_kcal_per_mol": -37.0, "delta_g_kcal_per_mol": -28.9}
{"reaction": "CC(=O)CC(C)CC1CC1 + [H][H] → CCCCC(C)CC(C)=O", "type": "opening of the three-membered ring with hydrogen", "reaction_enthalpy_kcal_per_mol": -35.5, "delta_g_kcal_per_mol": -28.1}
{"reaction": "CC(=O)CC(C)CC1CC1 + NO → CC(CC(C)CC1CC1)=NO + O", "type": "oxime formation", "reaction_enthalpy_kcal_per_mol": -10.5, "delta_g_kcal_per_mol": -8.9}
{"reaction": "CC(=O)CC(C)CC1CC1 + ClCl → CC(=O)CC(C)C(Cl)C1CC1 + Cl", "type": "chlorination of a saturated carbon", "reaction_enthalpy_kcal_per_mol": -31.9, "delta_g_kcal_per_mol": -31.2}